# Calculated conformers (gas phase, atoms numbered as in the SMILES, hydrogens last, from a machine-learned potential, ±0.4 kJ/mol)

## O=C(O)c1cc2cccc(C(F)(F)F)c2[nH]1

{"conformer": "1", "shape": "O1-C2-O3-H17 0°; O1-C2-C4-C5 -180°; C9-C10-C11-F12 -59°", "delta_e_kj_per_mol": 0.0}
{"conformer": "2", "shape": "O1-C2-O3-H17 0°; O1-C2-C4-C5 0°; C9-C10-C11-F12 180°", "delta_e_kj_per_mol": 4.4}
{"conformer": "3", "shape": "O1-C2-O3-H17 180°; O1-C2-C4-C5 180°; C9-C10-C11-F12 -60°", "delta_e_kj_per_mol": 19.9}

## CSCNCCl

{"conformer": "1", "shape": "C1-S2-C3-N4 67°; S2-C3-N4-C5 -175°; C3-N4-C5-Cl6 -62°", "delta_e_kj_per_mol": 0.0}
{"conformer": "2", "shape": "C1-S2-C3-N4 83°; S2-C3-N4-C5 -165°; C3-N4-C5-Cl6 64°", "delta_e_kj_per_mol": 7.9}
{"conformer": "3", "shape": "C1-S2-C3-N4 150°; S2-C3-N4-C5 -73°; C3-N4-C5-Cl6 -62°", "delta_e_kj_per_mol": 8.0}
{"conformer": "4", "shape": "C1-S2-C3-N4 -160°; S2-C3-N4-C5 -170°; C3-N4-C5-Cl6 -63°", "delta_e_kj_per_mol": 9.4}
{"conformer": "5", "shape": "C1-S2-C3-N4 67°; S2-C3-N4-C5 -176°; C3-N4-C5-Cl6 82°", "delta_e_kj_per_mol": 18.9}